Calculated isomers (gas phase, 298.15 K):

**C10H12NO3P (±0.2 kcal/mol)**

isomer	relative enthalpy (kcal/mol)
CP(C)[C@H]1O[C@@H]1c1ccc([N+](=O)[O-])cc1	0.0
CP(C)[C@H]1O[C@H]1c1ccc([N+](=O)[O-])cc1	1.2

**C7H10O2 (±0.4 kcal/mol)**

isomer	relative enthalpy (kcal/mol)
C=C[C@H]1C[C@@H](C)OC1=O	0.0
C=C(C)/C=C(\C)C(=O)O	2.5
C=CC/C(O)=C/C(C)=O	9.2
C=C(C)/C=C/OC(C)=O	10.3
CC(=O)C[C@H]1C=COC1	16.5
C#CC[C@H](C)CC(=O)O	18.5
C=C[C@H](O)/C=C/C(C)=O	26.5
C#CC[C@H](CO)C(C)=O	39.0

**C11H13NO4 (±0.7 kcal/mol)**

isomer	relative enthalpy (kcal/mol)
CC(=O)N[C@H](O)C(=O)OCc1ccccc1	0.0
COC(=O)[C@H](CO)NC(=O)c1ccccc1	2.3
COC(=O)CNC(=O)c1cccc(CO)c1	4.6
O=C(C[C@H](O)Cc1ccccc1)C[N+](=O)[O-]	78.4
COCCO/C=C\c1ccc([N+](=O)[O-])cc1	108.8

**C15H21NS (±0.3 kcal/mol)**

isomer	relative enthalpy (kcal/mol)
c1ccc(CS[C@H]2CC[C@H]3NCC[C@H]3C2)cc1	0.0
c1ccc(CS[C@H]2CC[C@@H]3NCC[C@H]3C2)cc1	0.6
c1ccc(CS[C@H]2CC[C@@H]3NCC[C@@H]3C2)cc1	0.7
c1ccc(CS[C@H]2CC[C@H]3NCC[C@@H]3C2)cc1	1.6

**C10H16O2 (±0.2 kcal/mol)**

isomer	relative enthalpy (kcal/mol)
C=CC/C=C/OCC(=C)COC	0.0
C=CC/C=C\OCC(=C)COC	0.2

**C8H10O4S (±0.6 kcal/mol)**

isomer	relative enthalpy (kcal/mol)
O=C(OCCO)OCc1cccs1	0.0
O=C(O)COCOCc1cccs1	8.7
CSCOC(=O)OCc1ccco1	11.4
CC#C/C=C/C(=O)OCS(C)(=O)=O	48.3

**C11H21NS (±0.6 kcal/mol)**

isomer	relative enthalpy (kcal/mol)
CC(C)[C@H]1NC[C@@H]2CCCC[C@H]2S1	0.0
C1CCS[C@H]2CCCCN[C@@H]2CC1	20.2
C1CCS[C@H]2CCNCC[C@@H]2CC1	23.2
C1CC[C@H]2CCNCC[C@H]2CSC1	23.7

**C19H24N2O3 (±0.3 kcal/mol)**

isomer	relative enthalpy (kcal/mol)
C#CC[C@]12NCC[C@]1(O)CCC[C@H](OC(=O)n1cccc1)[C@@H]2C=C	0.0
C#CC[C@]12NCC[C@@]1(O)CCC[C@H](OC(=O)n1cccc1)[C@H]2C=C	0.3
C#CC[C@]12NCC[C@]1(O)CCC[C@@H](OC(=O)n1cccc1)[C@@H]2C=C	2.5
C#CC[C@]12NCC[C@@]1(O)CCC[C@@H](OC(=O)n1cccc1)[C@H]2C=C	3.7